Electron affinities of radicals (calculated, gas phase, 298.15 K, ±0.019 eV)

radical: anion, electron affinity (eV)
[O]CCCN=C=S: [O-]CCCN=C=S, 2.471
[O]CCN=C=S: [O-]CCN=C=S, 2.527